Proton affinities (calculated, isolated molecules, 298.15 K, ±0.5 kcal/mol):

CC(=O)Nc1cnccc1N(C)C:

| ion formed | atom | proton affinity (kcal/mol) |
| --- | --- | --- |
| CC(=O)Nc1c[nH+]ccc1N(C)C | N | 236.2 |
| CC(=O)Nc1cnccc1[NH+](C)C | N | 229.8 |

CC(=O)Nc1cnccc1S:

| ion formed | atom | proton affinity (kcal/mol) |
| --- | --- | --- |
| CC(=O)Nc1c[nH+]ccc1S | N | 229.4 |
| CC(=[OH+])Nc1cnccc1S | O | 210.7 |